# Electron affinities of radicals, calculated (isolated molecules, 298.15 K, from a machine-learned potential, ±2 kJ/mol)

| radical | anion | electron affinity (kJ/mol) |
| --- | --- | --- |
| [NH]Cc1cc(CF)on1 | [NH-]Cc1cc(CF)on1 | 127 |
| N#C[CH]C(O)CN | N#C[CH-]C(O)CN | 192 |
| C#CC=CC(=O)[CH]SC | C#CC=CC(=O)[CH-]SC | 202 |
| N#CCC([O])CN | N#CCC([O-])CN | 265 |
| [C]#CC=CC(=O)CSC | [C-]#CC=CC(=O)CSC | 356 |